Fish of single atoms of C, H and O, C5H4O5, calculated

Start (Å):
C 3.23 0.02 0.08
C 2.17 0.57 -0.03
O 0.22 1.53 -0.07
H -0.77 1.00 0.15
H -1.55 0.19 -0.01
C -2.44 -0.52 -0.03
O -3.28 -1.12 0.05
O -3.28 -0.06 0.03
H -3.20 1.12 0.00
C -2.45 0.57 -0.04
H -0.68 -0.89 -0.02
O 0.10 -1.58 -0.03
C 1.17 -0.99 -0.09
O 2.14 -0.44 -0.01

Relaxed: C2H3O2, C2HO and CO2 (carbon dioxide)
Energy released: 1623 kcal/mol, ±2%

Relaxed positions (Å):
C (1.91, 1.22, -0.03); C (1.20, 1.28, 1.05); O (0.38, 1.39, 2.01); H (0.02, 0.51, 2.23); H (-0.25, 0.86, -1.57); C (-1.86, -0.44, -1.40); O (-3.13, -0.77, -0.90); O (-3.61, 0.10, -0.03); H (-1.66, 1.45, -0.50); C (-1.22, 0.69, -1.13); H (-1.52, -1.24, -2.03); O (0.69, -2.40, -0.23); C (0.38, -1.88, 0.75); O (0.05, -1.39, 1.75)

---

Spiral of single atoms of C and N, C14N14

Start (Å):
C (-1.40, 0.07, -0.03); N (-1.05, -1.39, 0.03); C (0.13, -2.08, -0.02); N (1.42, -1.64, -0.02); C (2.42, -0.77, -0.05); N (2.68, 0.54, -0.07); C (2.27, 1.71, 0.07); N (1.34, 2.82, -0.00); C (0.09, 3.29, -0.01); N (-1.32, 3.19, 0.07); C (-2.42, 2.54, 0.04); N (-3.46, 1.57, -0.02); C (-3.93, 0.33, -0.04); N (-3.97, -1.12, 0.08); C (-3.54, -2.39, 0.03); N (-2.82, -3.49, -0.07); C (-1.61, -4.17, 0.02); N (-0.12, -4.64, -0.07); C (1.35, -4.65, -0.14); N (2.58, -4.20, -0.06); C (3.64, -3.49, -0.06); N (4.63, -2.37, -0.01); C (5.16, -1.19, 0.05); N (5.19, 0.29, -0.01); C (5.18, 1.61, -0.03); N (4.76, 3.01, -0.04); C (4.08, 4.07, 0.03); N (2.95, 5.10, -0.06)

Relaxed: C14N14
Energy released: 3171 kJ/mol, ±2%

Relaxed positions (Å):
C (-1.33, 0.74, -1.94); N (-0.75, -0.17, -1.48); C (-0.01, -1.22, -0.98); N (1.37, -1.10, -0.84); C (2.03, -0.04, -0.88); N (1.82, 1.26, -1.15); C (1.08, 2.04, -0.53); N (0.36, 2.86, -0.02); C (-0.87, 3.38, -0.24); N (-1.80, 2.84, 0.54); C (-2.68, 2.00, 0.50); N (-3.59, 1.21, 0.54); C (-4.16, 0.03, 0.68); N (-3.70, -0.82, -0.32); C (-2.83, -1.64, -0.42); N (-2.01, -2.56, -0.50); C (-0.64, -2.37, -0.61); N (0.10, -3.50, -0.30); C (1.25, -3.54, 0.09); N (2.33, -3.76, 0.63); C (3.56, -3.48, 0.14); N (4.49, -2.83, 0.57); C (5.60, -2.29, 0.95); N (5.65, -0.96, 0.59); C (5.52, 0.17, 0.95); N (5.52, 1.36, 1.31); C (4.42, 2.11, 1.18); N (3.50, 2.81, 1.11)

Heated to 2200 K, 1.5 ps at each temperature: C7N6, C3N4 and 2 C2N2

---

Spring of single atoms of Al and O, Al12O13

Start (Å):
O (2.88, -0.01, 0.09); Al (2.23, 1.71, 0.43); O (0.89, 2.68, 0.78); Al (-1.11, 2.66, 1.07); O (-2.33, 1.43, 1.51); Al (-2.73, -0.16, 1.85); O (-2.15, -1.92, 2.30); Al (-0.59, -2.71, 2.68); O (1.32, -2.46, 3.04); Al (2.49, -1.23, 3.46); O (2.78, 0.31, 3.86); Al (1.86, 1.99, 4.31); O (0.26, 2.72, 4.60); Al (-1.50, 2.42, 5.04); O (-2.75, 1.15, 5.33); Al (-2.74, -0.69, 5.80); O (-1.69, -2.15, 6.16); Al (0.01, -2.85, 6.44); O (1.58, -2.33, 6.88); Al (2.69, -0.78, 7.30); O (2.71, 0.90, 7.64); Al (1.65, 2.31, 7.95); O (-0.28, 2.83, 8.39); Al (-1.92, 2.14, 8.77); O (-2.93, 0.43, 9.11)

Relaxed: Al12O13
Energy released: 635 kcal/mol, ±2%